# Calculated vibrations of CO[C@@H]1CCC[C@@H]1C(C)=O, C8H14O2 (isolated molecules, harmonic)

Frequencies (harmonic, cm-1): 40, 61, 72, 124, 146, 150, 214, 239, 322, 342, 404, 452, 527, 603, 651, 688, 817, 830, 869, 913, 928, 938, 993, 1003, 1023, 1031, 1079, 1128, 1152, 1183, 1185, 1204, 1218, 1232, 1259, 1291, 1303, 1321, 1340, 1350, 1375, 1388, 1394, 1475, 1478, 1487, 1489, 1497, 1506, 1518, 1520, 1774, 2998, 3006, 3025, 3045, 3047, 3062, 3070, 3081, 3104, 3115, 3118, 3135, 3140, 3161
Zero-point energy: 554.1 kJ/mol
Entropy at 298.15 K (vibrations below 60 cm^-1 counted as 60): 433.3 J/(mol K)
Rotational constants (GHz): 1.724, 1.204, 0.860